# Reaction enthalpies from bond strengths, calculated (isolated molecules, 298.15 K, bond dissociation enthalpies in kcal/mol, ±0.5 kcal/mol)

NC(N)C(=O)OCO + ClCl → Cl + NC(N)C(=O)OC(O)Cl; broken H-C in NC(N)C(=O)OCO 98.5, Cl-Cl in ClCl 57.8; formed H-Cl in Cl 103.0, C-Cl in NC(N)C(=O)OC(O)Cl 82.5; ΔH 156.3 - 185.5 = -29.2 kcal/mol

CC(=O)C(Cl)CO + ClCl → Cl + CC(=O)C(Cl)C(O)Cl; broken H-C in CC(=O)C(Cl)CO 95.7, Cl-Cl in ClCl 57.8; formed H-Cl in Cl 103.0, C-Cl in CC(=O)C(Cl)C(O)Cl 82.3; ΔH 153.5 - 185.3 = -31.8 kcal/mol